Deprotonation enthalpies (computed, isolated molecules, 298.15 K, ±2 kJ/mol)

CC=CC1CC1[N+](=O)[O-]

ion formed,atom,deprotonation enthalpy (kJ/mol)
CC=CC1C[C-]1[N+](=O)[O-],C,1538.2

COC1CC1C=CN

ion formed,atom,deprotonation enthalpy (kJ/mol)
COC1CC1C=C[NH-],N,1547.3